Distorted molecules, calculated positions (Å) and forces (eV/Å, ±0.009). Atoms in the order of the SMILES, hydrogens last

## N#Cc1ccc([C@@H](N)C(=O)O)cc1

Energy above the relaxed shape: 1.246 eV

N1: at (4.366, -2.650, -0.731); force (-2.927, 1.504, 0.268)
C2: at (3.319, -2.093, -0.606); force (6.108, -3.242, -0.518)
C3: at (2.163, -1.428, -0.428); force (-4.844, 2.121, -1.615)
C4: at (1.560, -1.233, 0.801); force (1.325, -0.103, 2.121)
C5: at (0.368, -0.529, 1.017); force (0.578, -1.187, -0.373)
C6: at (-0.362, -0.111, -0.083); force (0.046, 0.570, 1.935)
C7: at (-1.674, 0.647, 0.096); force (1.414, -0.673, 1.953)
N8: at (-2.395, 0.109, 1.257); force (3.184, 5.762, 1.537)
C9: at (-1.369, 2.129, 0.329); force (-1.995, -0.806, -0.156)
O10: at (-1.902, 2.744, 1.210); force (0.543, 0.422, 0.379)
O11: at (-0.686, 2.663, -0.669); force (0.569, -1.171, -0.517)
C12: at (0.229, -0.296, -1.287); force (-2.024, 0.766, -4.749)
C13: at (1.389, -0.974, -1.571); force (0.444, 0.100, 4.424)
H14: at (2.158, -1.614, 1.669); force (-0.869, 0.461, -0.666)
H15: at (-0.006, -0.468, 2.012); force (-0.291, 0.234, 0.473)
H16: at (-2.229, 0.549, -0.784); force (-0.826, 0.157, -1.621)
H17: at (-3.032, 0.818, 1.627); force (0.536, -0.071, -0.091)
H18: at (-2.916, -0.600, 1.037); force (-3.400, -5.233, -1.796)
H19: at (-0.495, 3.552, -0.439); force (0.182, 1.491, 0.258)
H20: at (-0.409, 0.097, -2.189); force (1.418, -0.806, 1.515)
H21: at (1.741, -1.149, -2.503); force (0.830, -0.296, -2.760)

## CC(=O)O/C=C\c1cccc(OC(F)(F)F)c1

Energy above the relaxed shape: 11.659 eV

C1: at (-2.474, -2.682, 1.585); force (6.615, 4.598, 1.531)
C2: at (-2.813, -2.052, 0.328); force (-3.345, 2.235, -1.051)
O3: at (-3.854, -2.165, -0.260); force (-0.269, -1.503, -0.358)
O4: at (-2.073, -0.956, 0.033); force (3.561, 0.912, 1.579)
C5: at (-2.289, -0.109, -0.986); force (-4.889, -2.559, -4.455)
C6: at (-1.505, 0.675, -1.721); force (5.924, -2.959, 10.319)
C7: at (-0.096, 1.109, -1.030); force (-4.779, -3.496, 0.029)
C8: at (0.481, 2.087, -1.700); force (4.767, 5.439, -5.045)
C9: at (1.910, 2.643, -1.407); force (-7.658, -5.494, 2.599)
C10: at (2.383, 2.050, -0.239); force (1.555, 3.546, -4.289)
C11: at (1.726, 1.101, 0.370); force (-4.391, -5.192, 4.829)
O12: at (2.324, 0.656, 1.630); force (-0.103, 0.208, -1.668)
C13: at (2.926, -0.517, 1.505); force (-0.539, -2.030, 0.235)
F14: at (3.881, -0.605, 0.557); force (-0.513, 0.468, 0.692)
F15: at (2.072, -1.587, 1.226); force (0.490, 1.368, -0.083)
F16: at (3.413, -0.804, 2.690); force (0.836, -0.090, 0.208)
C17: at (0.390, 0.473, 0.165); force (28.320, 36.331, -32.015)
H18: at (-1.398, -3.081, 1.515); force (-1.306, 0.624, 0.089)
H19: at (-3.003, -3.438, 1.928); force (-3.111, -3.044, 1.202)
H20: at (-2.323, -1.754, 2.421); force (-0.694, -2.645, -2.213)
H21: at (-3.272, -0.430, -1.595); force (1.822, 0.887, 1.770)
H22: at (-1.789, 1.121, -2.493); force (-2.479, 3.628, -6.269)
H23: at (0.031, 2.540, -2.808); force (0.985, -1.527, 3.504)
H24: at (2.315, 3.245, -2.080); force (2.036, 2.663, -2.234)
H25: at (3.355, 2.396, -0.093); force (1.555, -0.230, 1.598)
H26: at (0.047, 0.035, 0.569); force (-24.391, -32.136, 29.496)

## CC(=O)[C@@H]1O[C@@H]1C(F)(F)F

Energy above the relaxed shape: 0.212 eV

C1: at (1.271, -1.111, -1.237); force (1.519, -0.110, 0.017)
C2: at (0.329, -1.293, -0.099); force (-0.206, 1.181, -1.969)
O3: at (0.495, -2.037, 0.800); force (0.528, -1.777, 2.121)
C4: at (-0.973, -0.575, -0.163); force (-0.289, 1.300, 0.528)
O5: at (-1.068, 0.621, -0.957); force (-0.248, -0.277, -0.769)
C6: at (-1.187, 0.779, 0.413); force (-0.058, -0.312, 1.104)
C7: at (-0.109, 1.593, 1.121); force (0.071, -1.534, -2.526)
F8: at (-0.244, 2.859, 0.835); force (-0.119, 1.375, -0.237)
F9: at (-0.170, 1.447, 2.397); force (0.129, -0.335, 1.825)
F10: at (1.102, 1.205, 0.656); force (-0.045, 0.194, 0.544)
H11: at (2.210, -1.671, -1.047); force (-0.629, 0.375, 0.058)
H12: at (0.867, -1.494, -2.162); force (-0.418, -0.033, -0.219)
H13: at (1.511, -0.057, -1.390); force (-0.138, -0.136, -0.007)
H14: at (-1.829, -1.237, -0.144); force (-0.148, 0.084, -0.222)
H15: at (-2.172, 1.014, 0.818); force (0.052, 0.008, -0.244)

## C=CC[C@@](O)(CCO)OC

Energy above the relaxed shape: 0.260 eV

C1: at (-0.134, 1.215, -3.045); force (-0.821, -1.201, 1.343)
C2: at (-0.476, 0.266, -2.131); force (-0.468, 0.993, -1.321)
C3: at (0.528, -0.500, -1.341); force (-0.730, -0.157, 0.236)
C4: at (0.338, -0.371, 0.173); force (-1.180, 0.125, -0.486)
O5: at (1.210, -1.272, 0.742); force (0.165, -0.508, -0.450)
C6: at (0.569, 1.067, 0.639); force (0.108, -0.890, 0.726)
C7: at (0.252, 1.274, 2.104); force (2.088, 0.354, 0.485)
O8: at (1.142, 0.435, 2.907); force (-0.229, 0.033, 0.122)
O9: at (-1.041, -0.641, 0.543); force (0.170, -0.023, -0.246)
C10: at (-1.537, -1.937, 0.198); force (2.767, -0.384, -0.219)
H11: at (-0.862, 1.744, -3.616); force (-0.493, 0.143, -0.233)
H12: at (0.872, 1.504, -3.208); force (0.898, 0.079, -0.044)
H13: at (-1.556, 0.026, -2.014); force (0.950, 0.145, 0.050)
H14: at (0.476, -1.553, -1.612); force (-0.024, -0.156, 0.145)
H15: at (1.520, -0.180, -1.584); force (0.626, 0.277, -0.123)
H16: at (1.307, -1.038, 1.658); force (0.107, 0.245, 0.838)
H17: at (-0.043, 1.739, 0.067); force (-0.214, 0.286, -0.347)
H18: at (1.616, 1.278, 0.473); force (0.291, 0.249, -0.139)
H19: at (-0.732, 1.008, 2.331); force (-1.591, -0.220, 0.199)
H20: at (0.467, 2.320, 2.366); force (-0.295, -0.203, -0.049)
H21: at (0.866, 0.419, 3.841); force (0.009, 0.194, -0.882)
H22: at (-0.762, -2.688, 0.536); force (-0.997, 0.519, -0.358)
H23: at (-2.442, -2.089, 0.713); force (-1.035, -0.060, 0.583)
H24: at (-1.673, -2.067, -0.883); force (-0.099, 0.160, 0.174)

## Cc1ccc(CCC[N+](=O)[O-])cc1

Energy above the relaxed shape: 1.014 eV

C1: at (-0.608, 2.610, 3.062); force (0.027, -0.004, 0.006)
C2: at (-0.539, 1.484, 2.069); force (0.036, -0.004, 0.001)
C3: at (0.652, 0.804, 1.829); force (-0.042, 0.043, -0.012)
C4: at (0.706, -0.254, 0.925); force (-0.012, 0.040, 0.007)
C5: at (-0.432, -0.658, 0.233); force (-0.019, -0.179, 0.864)
C6: at (-0.378, -1.769, -0.782); force (0.040, 0.678, 1.804)
C7: at (-0.299, -1.085, -2.081); force (-0.232, -6.255, -5.049)
C8: at (0.951, -0.463, -2.513); force (0.931, 1.689, 0.774)
N9: at (2.147, -1.355, -2.382); force (-0.155, -0.298, 0.073)
O10: at (2.177, -2.351, -3.088); force (-0.021, 0.096, 0.007)
O11: at (3.010, -1.040, -1.576); force (-0.027, 0.031, -0.019)
C12: at (-1.627, 0.025, 0.470); force (0.023, -0.005, 0.011)
C13: at (-1.679, 1.078, 1.372); force (0.000, 0.016, -0.005)
H14: at (0.388, 2.932, 3.360); force (-0.024, -0.011, -0.005)
H15: at (-1.146, 2.305, 3.960); force (0.000, -0.002, 0.009)
H16: at (-1.131, 3.469, 2.644); force (-0.009, 0.015, -0.008)
H17: at (1.550, 1.102, 2.354); force (0.010, 0.010, 0.010)
H18: at (1.646, -0.761, 0.752); force (0.008, -0.021, 0.008)
H19: at (0.485, -2.409, -0.584); force (0.024, 0.073, -0.177)
H20: at (-1.262, -2.399, -0.686); force (-0.004, 0.118, -0.263)
H21: at (-1.157, -0.585, -2.409); force (-1.104, 1.317, 0.097)
H22: at (-0.381, -2.079, -2.925); force (0.110, 2.422, 1.975)
H23: at (0.968, -0.104, -3.539); force (-0.251, -0.113, 0.064)
H24: at (1.109, 0.353, -1.816); force (0.690, 0.351, -0.175)
H25: at (-2.526, -0.276, -0.054); force (-0.004, -0.002, 0.006)
H26: at (-2.618, 1.590, 1.544); force (0.004, -0.006, -0.004)

## C=CCC[C@@H](C=O)C1CC1

Energy above the relaxed shape: 7.768 eV

C1: at (0.434, 3.888, -0.916); force (1.658, 2.751, -0.181)
C2: at (0.478, 2.704, -1.396); force (-6.374, -4.858, -2.384)
C3: at (-0.691, 1.614, -0.877); force (2.477, 0.426, 0.367)
C4: at (0.352, 0.541, -0.544); force (-12.452, -6.497, -10.804)
C5: at (-0.387, -0.958, 0.081); force (-3.216, 8.592, -0.887)
C6: at (-1.489, -1.391, -0.721); force (0.394, -0.080, -3.102)
O7: at (-1.802, -1.158, -1.869); force (0.375, 0.612, -0.113)
C8: at (0.466, -1.882, 0.577); force (6.002, -2.632, -1.211)
C9: at (1.218, -1.611, 1.803); force (-11.237, 3.523, -0.309)
C10: at (0.132, -2.665, 1.732); force (-0.904, -4.915, 2.544)
H11: at (1.028, 4.611, -1.425); force (0.345, 0.870, -0.053)
H12: at (-0.081, 4.201, -0.059); force (-0.538, 0.082, 1.174)
H13: at (0.441, 2.349, -2.436); force (2.084, 0.870, 0.161)
H14: at (-1.704, 1.339, -1.434); force (2.972, 0.384, 0.220)
H15: at (-1.044, 1.991, 0.029); force (-0.634, 0.850, 1.735)
H16: at (0.663, 0.020, -1.566); force (-0.076, 1.462, 1.812)
H17: at (1.024, 0.493, 0.020); force (10.225, 1.362, 8.548)
H18: at (-1.090, -0.569, 0.924); force (1.364, -0.220, -0.444)
H19: at (-2.071, -2.030, -0.193); force (-2.394, -2.435, 1.799)
H20: at (1.297, -2.231, -0.123); force (-1.822, -0.333, 0.302)
H21: at (2.014, -1.833, 2.111); force (12.164, -4.646, 2.377)
H22: at (1.113, -0.803, 2.502); force (-1.699, 1.125, -0.288)
H23: at (-0.901, -2.556, 2.253); force (2.059, 0.179, -1.111)
H24: at (0.464, -3.871, 1.777); force (-0.774, 3.529, -0.155)

## C=C/C=C(/S)C(=O)C(C)C

Energy above the relaxed shape: 7.509 eV

C1: at (2.056, -1.201, -3.036); force (-1.049, 2.205, -4.307)
C2: at (1.409, -0.788, -1.889); force (-5.737, -3.539, -9.733)
C3: at (-0.101, -1.021, -1.890); force (4.889, 4.331, 11.786)
C4: at (-0.863, -0.638, -0.657); force (1.195, -3.440, -8.405)
S5: at (-2.595, -0.658, -0.866); force (1.369, 3.497, -4.657)
C6: at (-0.095, -0.587, 0.461); force (-7.009, 6.964, 6.537)
O7: at (0.904, -0.922, 0.852); force (9.700, -5.297, 0.472)
C8: at (-0.634, 0.445, 1.614); force (-3.952, 3.717, -9.783)
C9: at (-0.341, 2.047, 0.805); force (-3.297, -5.800, -3.415)
C10: at (-0.137, 0.594, 2.826); force (6.997, 1.755, 6.416)
H11: at (1.448, -1.224, -4.184); force (1.161, -0.437, 3.734)
H12: at (3.114, -1.006, -3.397); force (-1.021, -0.573, 1.601)
H13: at (1.920, -0.717, -1.123); force (4.338, 1.236, 7.542)
H14: at (-0.616, -1.182, -2.636); force (-4.529, -1.683, -7.825)
H15: at (-2.851, -1.269, 0.113); force (-1.495, -3.219, 5.276)
H16: at (-1.676, 0.515, 1.662); force (-2.031, -0.221, -0.398)
H17: at (0.655, 2.154, 0.559); force (2.105, 0.068, -0.409)
H18: at (-1.008, 1.916, -0.231); force (1.675, 1.021, 2.785)
H19: at (-0.668, 2.719, 1.484); force (-1.279, 2.300, 1.759)
H20: at (-0.378, 1.421, 3.529); force (-0.726, -0.280, -1.014)
H21: at (0.998, 0.767, 2.720); force (-1.135, -0.420, 0.370)
H22: at (-0.189, -0.272, 3.378); force (-0.172, -2.185, 1.671)

## FC[C@@H]1C[C@@H]1[C@H]1CO1

Energy above the relaxed shape: 0.414 eV

F1: at (1.638, 1.957, 0.361); force (0.448, 0.408, 0.228)
C2: at (1.595, 0.890, -0.494); force (-2.168, -1.815, 0.670)
C3: at (1.299, -0.401, 0.302); force (0.433, 1.087, -0.955)
C4: at (0.427, -1.483, -0.288); force (-0.255, 0.203, -2.465)
C5: at (-0.089, -0.646, 0.790); force (0.241, -1.089, 3.439)
C6: at (-1.151, 0.355, 0.712); force (0.080, 1.025, -0.354)
C7: at (-1.926, 0.573, -0.513); force (0.252, 1.310, -2.190)
O8: at (-2.466, -0.113, 0.550); force (-1.347, -1.209, 0.850)
H9: at (0.766, 1.069, -1.183); force (0.122, 0.007, -0.043)
H10: at (2.482, 0.767, -1.051); force (1.261, 0.273, -0.417)
H11: at (2.121, -0.747, 0.899); force (0.097, 0.020, 0.315)
H12: at (0.706, -2.523, -0.144); force (-0.225, 0.289, 0.127)
H13: at (-0.006, -1.245, -1.292); force (0.611, -0.462, 0.878)
H14: at (-0.106, -1.171, 1.790); force (0.002, 0.646, -1.088)
H15: at (-1.118, 1.203, 1.406); force (0.355, -0.395, -0.238)
H16: at (-2.337, 1.616, -0.662); force (0.438, -1.348, -0.121)
H17: at (-1.715, -0.047, -1.449); force (-0.343, 1.052, 1.363)